Bond dissociation enthalpies (calculated, isolated molecules, 298.15 K, ±0.02 eV)

CCc1c[nH]c(C)c1:

bond: radicals formed; bond dissociation enthalpy (eV)
- C-C: methyl radical, [CH3] + [CH2]c1c[nH]c(C)c1; 3.358
- C-C: ethyl radical, [CH2]C + Cc1c[c]c[nH]1; 4.680
- C-C: CCc1c[c][nH]c1 + methyl radical, [CH3]; 4.796
- C-H: [CH2]Cc1c[nH]c(C)c1 + hydrogen atom, [H]; 4.396
- C-H: C[CH]c1c[nH]c(C)c1 + hydrogen atom, [H]; 3.797
- C-H: CCc1[c][nH]c(C)c1 + hydrogen atom, [H]; 5.187
- N-H: CCC1=C[N]C(C)=C1 + hydrogen atom, [H]; 3.909
- C-H: [CH2]c1cc(CC)c[nH]1 + hydrogen atom, [H]; 3.760
- C-H: CCc1[c]c(C)[nH]c1 + hydrogen atom, [H]; 5.157

CCc1cc(O)ncn1:

- C-C: methyl radical, [CH3] + [CH2]c1cc(O)ncn1; 3.492
- C-C: ethyl radical, [CH2]C + Oc1c[c]ncn1; 4.363
- C-O: CCc1c[c]ncn1 + hydroxyl radical, [OH]; 5.037
- C-H: [CH2]Cc1cc(O)ncn1 + hydrogen atom, [H]; 4.450
- C-H: C[CH]c1cc(O)ncn1 + hydrogen atom, [H]; 4.046
- C-H: CCc1[c]c(O)ncn1 + hydrogen atom, [H]; 5.010
- O-H: CCc1cc([O])ncn1 + hydrogen atom, [H]; 4.499
- C-H: CCc1cc(O)n[c]n1 + hydrogen atom, [H]; 4.711